**Effects of one substituent (calculated, isolated molecules, 298.15 K, ±0.019 eV)**

**Bond dissociation enthalpy**

substituent	molecule	product	bond dissociation enthalpy (eV)
bromo	CC(CO)CBr	C[C](CO)CBr + [H]	4.059
isopropyl	CC(C)CC(C)CO	C[C](CO)CC(C)C + [H]	4.179
carbamoyl	CC(CO)CC(N)=O	C[C](CO)CC(N)=O + [H]	4.186
cyclopropyl	CC(CO)CC1CC1	C[C](CO)CC1CC1 + [H]	4.208
ethynyl	C#CCC(C)CO	C#CC[C](C)CO + [H]	4.276

substituent	molecule	product	bond dissociation enthalpy (eV)
isopropyl	CCCNc1cccc(C(C)C)c1	CCCNc1[c]ccc(C(C)C)c1 + [H]	4.888
phenyl	CCCNc1cccc(-c2ccccc2)c1	CCCNc1[c]ccc(-c2ccccc2)c1 + [H]	4.896
carboxy	CCCNc1cccc(C(=O)O)c1	CCCNc1[c]ccc(C(=O)O)c1 + [H]	4.897
methylsulfonyl	CCCNc1cccc(S(C)(=O)=O)c1	CCCNc1[c]ccc(S(C)(=O)=O)c1 + [H]	4.916
methoxy	CCCNc1cccc(OC)c1	CCCNc1[c]ccc(OC)c1 + [H]	4.924

**Deprotonation enthalpy**

substituent	molecule	product	deprotonation enthalpy (eV)
bromo	NC(=O)CC(=O)Br	NC(=O)[CH-]C(=O)Br	14.073
carboxymethyl	NC(=O)CC(=O)CC(=O)O	NC(=O)[CH-]C(=O)CC(=O)O	14.141
acetoxy	CC(=O)OC(=O)CC(N)=O	CC(=O)OC(=O)[CH-]C(N)=O	14.294
carbamoyl	NC(=O)CC(=O)C(N)=O	NC(=O)[CH-]C(=O)C(N)=O	14.306
fluoro	NC(=O)CC(=O)F	NC(=O)[CH-]C(=O)F	14.461